# Calculated isomers of C9H12O2 (isolated molecules, 298.15 K, from a machine-learned potential, ±0.2 kcal/mol)

{"isomer": "C#CC/C=C/[C@@H](O)CC(C)=O", "delta_h_relative_to_the_lowest_isomer_listed_kcal_per_mol": 0.0}
{"isomer": "C#CC/C=C\\[C@@H](O)CC(C)=O", "delta_h_relative_to_the_lowest_isomer_listed_kcal_per_mol": 2.1}